# Calculated reaction enthalpies from bond strengths (gas phase, 298.15 K, bond dissociation enthalpies in kcal/mol, ±0.6 kcal/mol)

C=C(C)C1CCC(C(N)=O)CC1 + Cl → NCl + C=C(C)C1CCC(C=O)CC1
Broken: N-C in C=C(C)C1CCC(C(N)=O)CC1 98.2, Cl-H in Cl 103.0
Formed: N-Cl in NCl 61.3, C-H in C=C(C)C1CCC(C=O)CC1 89.1
ΔH = 201.2 - 150.4 = 50.8 kcal/mol